## Computed enthalpies of isomers (isolated molecules, 298.15 K)

### C5H10N2O2 (±0.4 kcal/mol)

isomer,relative enthalpy (kcal/mol)
NCCC(=O)C(=O)CN,32.0
CN(C)CC(=O)/N=C\O,31.5
CN(CC=O)C(=O)CN,27.6
CN(CN)C(=O)CC=O,25.5
N/C=N\C(=O)CCCO,17.6
NCCC(=O)/C=C(/N)O,12.0
NCCC(=O)CC(N)=O,7.8
CC(=O)N(C)CC(N)=O,0.0

### C8H8O4 (±0.5 kcal/mol)

isomer,relative enthalpy (kcal/mol)
C#C/C(O)=C/C(=O)COC(C)=O,15.2
C#C[C@H]1C[C@H](OC(C)=O)OC1=O,0.0

### C5H6N4O (±0.2 kcal/mol)

isomer,relative enthalpy (kcal/mol)
Nc1nnccc1/C=N\O,4.6
Nc1nnccc1/C=N/O,0.0

### C10H13NO2S (±0.2 kcal/mol)

isomer,relative enthalpy (kcal/mol)
COc1ccc([C@H]2C[N@@]2[S@](C)=O)cc1,5.8
COc1ccc([C@H]2C[N@@]2[S@@](C)=O)cc1,4.1
COc1ccc([C@H]2C[N@]2[S@](C)=O)cc1,0.3
COc1ccc([C@H]2C[N@]2[S@@](C)=O)cc1,0.0

### C8H13NO5S (±0.7 kcal/mol)

isomer,relative enthalpy (kcal/mol)
CC(=O)ON1CC[C@H](S(C)(=O)=O)CC1=O,28.9
COC(=O)[C@H]1CCN(S(C)(=O)=O)C(=O)C1,0.0

### C5H12N2O2S (±0.2 kcal/mol)

isomer,relative enthalpy (kcal/mol)
CS(=O)(=O)C/N=C\CCN,3.0
CS(=O)(=O)C/N=C/CCN,0.0

### C9H9NO3S (±0.2 kcal/mol)

isomer,relative enthalpy (kcal/mol)
C=CO[C@H](/C=C\[N+](=O)[O-])c1cccs1,1.5
C=CO[C@H](/C=C/[N+](=O)[O-])c1cccs1,0.0

### C2H4N2O2 (±0.3 kcal/mol)

isomer,relative enthalpy (kcal/mol)
C=CN[N+](=O)[O-],74.9
C=NC[N+](=O)[O-],69.6
C/N=C/[N+](=O)[O-],68.0
N/C=C\[N+](=O)[O-],53.5
N/N=C\C(=O)O,0.0